**Reaction enthalpies from bond strengths (calculated, gas phase, 298.15 K, bond dissociation enthalpies in kcal/mol, machine-learned potential, ±0.5 kcal/mol)**

CC(=O)N=CCN + Cl -> NCl + CC=NC(C)=O; broken N-C in CC(=O)N=CCN 74.8, Cl-H in Cl 103.0; formed N-Cl in NCl 61.3, C-H in CC=NC(C)=O 90.8; ΔH 177.8 - 152.1 = 25.7 kcal/mol